Computed isomers (gas phase, 298.15 K, ±1.2 kJ/mol):

C7H9F3O2:

isomer: relative enthalpy (kJ/mol)
O=C(O)C[C@H]1CC[C@H]1C(F)(F)F: 5.1
O=C(O)C[C@H]1CC[C@@H]1C(F)(F)F: 0.0

C15H22F3NO2:

C=C[C@H]1[C@H](C(F)(F)F)C[C@H]2C[C@H](C)C[C@@]21NC(=O)CCO: 48.2
C=C[C@H]1[C@H](C(F)(F)F)C[C@@H]2C[C@H](C)C[C@]21NC(=O)CCO: 43.0
C=C[C@H]1[C@H](C(F)(F)F)C[C@@H]2C[C@@H](C)C[C@]21NC(=O)CCO: 42.8
C=C[C@H]1[C@H](C(F)(F)F)C[C@H]2C[C@@H](C)C[C@]21NC(=O)CCO: 0.0

C17H24N4:

CC[N@]1[C@H]2N(/C=N\c3ccccc3)CN[C@H]3CCCC[C@@]321: 14.3
CC[N@]1[C@@H]2N(/C=N/c3ccccc3)CN[C@H]3CCCC[C@@]231: 1.6
CC[N@]1[C@H]2N(/C=N/c3ccccc3)CN[C@@H]3CCCC[C@@]321: 0.0

C12H13NO:

C=C/C=N\C(=O)Cc1ccc(C)cc1: 2.3
C=C/C=N/C(=O)Cc1ccc(C)cc1: 0.0